Bonds broken and formed, computed (isolated molecules, 298.15 K, bond dissociation enthalpies in kcal/mol, machine-learned potential, ±0.5 kcal/mol):

CCS(=O)(=O)NCC=O + water (O) → CCS(=O)(=O)NCC(=O)O + hydrogen ([H][H]); broken C-H in CCS(=O)(=O)NCC=O 90.3, O-H in water (O) 118.6; formed C-O in CCS(=O)(=O)NCC(=O)O 110.0, H-H in hydrogen ([H][H]) 104.1; ΔH 208.9 - 214.1 = -5.2 kcal/mol